Computed conformers (gas phase, atoms numbered as in the SMILES, hydrogens last, from a machine-learned potential, ±0.4 kJ/mol)

**O/N=C\[C@@H](O)c1cccc(Sc2nnncc2C(F)F)c1**

conformer	shape	ΔE (kJ/mol)
1	H22-O1-N2-C3 179°; N2-C3-C4-O5 61°; C3-C4-O5-H25 -57°; C3-C4-C6-C7 -111°; C9-C10-S11-C12 103°; hydrogen bond O5-H···O1 2.06 Å	0.00
2	H22-O1-N2-C3 180°; N2-C3-C4-O5 63°; C3-C4-O5-H25 -57°; C3-C4-C6-C7 71°; C9-C10-S11-C12 -89°; hydrogen bond O5-H···O1 2.09 Å	1.94
3	H22-O1-N2-C3 179°; N2-C3-C4-O5 62°; C3-C4-O5-H25 -59°; C3-C4-C6-C7 60°; C9-C10-S11-C12 102°; hydrogen bond O5-H···O1 2.08 Å	2.19
4	H22-O1-N2-C3 179°; N2-C3-C4-O5 61°; C3-C4-O5-H25 -57°; C3-C4-C6-C7 -112°; C9-C10-S11-C12 104°; hydrogen bond O5-H···O1 2.07 Å	6.18
5	H22-O1-N2-C3 180°; N2-C3-C4-O5 61°; C3-C4-O5-H25 -56°; C3-C4-C6-C7 96°; C9-C10-S11-C12 125°; hydrogen bond O5-H···O1 2.07 Å	9.09

**aminocyclopentane, NC1CCCC1**

conformer	shape	ΔE (kJ/mol)
1	H7-N1-C2-C3 -66°	0.00
2	H7-N1-C2-C3 -180°	2.62
3	H7-N1-C2-C3 57°	4.48